Conformers (calculated, isolated molecules, atoms numbered as in the SMILES, hydrogens last, ±0.4 kJ/mol)

**O=C1OCC[C@H]1c1ccncc1**

conformer: shape, relative energy (kJ/mol)
1: C5-C6-C7-C8 -100°, 0.00
2: C5-C6-C7-C8 -74°, 1.77
3: C5-C6-C7-C8 6°, 2.74

**FC(F)(F)O[SiH2]COc1ccccc1**

1: F1-C2-O5-Si6 -174°; C2-O5-Si6-C7 -54°; O5-Si6-C7-O8 -175°; Si6-C7-O8-C9 -179°; C7-O8-C9-C10 178°, 0.00
2: F1-C2-O5-Si6 -51°; C2-O5-Si6-C7 71°; O5-Si6-C7-O8 174°; Si6-C7-O8-C9 180°; C7-O8-C9-C10 1°, 0.21
3: F1-C2-O5-Si6 180°; C2-O5-Si6-C7 -180°; O5-Si6-C7-O8 -180°; Si6-C7-O8-C9 -180°; C7-O8-C9-C10 180°, 1.41
4: F1-C2-O5-Si6 -174°; C2-O5-Si6-C7 -58°; O5-Si6-C7-O8 -60°; Si6-C7-O8-C9 179°; C7-O8-C9-C10 3°, 1.66
5: F1-C2-O5-Si6 -79°; C2-O5-Si6-C7 55°; O5-Si6-C7-O8 -71°; Si6-C7-O8-C9 177°; C7-O8-C9-C10 -176°, 1.70

**O=CN(CF)Cc1ccccc1**

1: O1-C2-N3-C4 179°; C2-N3-C4-F5 102°; C2-N3-C6-C7 107°; N3-C6-C7-C8 -67°, 0.00
2: O1-C2-N3-C4 -179°; C2-N3-C4-F5 100°; C2-N3-C6-C7 112°; N3-C6-C7-C8 116°, 0.04
3: O1-C2-N3-C4 -5°; C2-N3-C4-F5 -100°; C2-N3-C6-C7 -130°; N3-C6-C7-C8 65°, 6.58